# Computed vibrations of CC(=O)OCNC(=O)[C@H](N)C(C)=O, C7H12N2O4 (isolated molecules, harmonic)

Vibrational wavenumbers, cm⁻¹: 21, 34, 36, 47, 64, 77, 122, 157, 191, 200, 255, 279, 308, 329, 394, 410, 470, 505, 526, 606, 627, 631, 659, 694, 753, 817, 875, 922, 958, 979, 993, 1034, 1058, 1074, 1122, 1140, 1172, 1184, 1220, 1266, 1287, 1293, 1323, 1375, 1405, 1408, 1440, 1462, 1478, 1481, 1488, 1503, 1561, 1640, 1758, 1774, 1798, 3031, 3060, 3067, 3100, 3135, 3143, 3165, 3172, 3183, 3494, 3583, 3610
Zero-point energy: 529 kJ/mol
Entropy at 298.15 K (vibrations below 60 cm^-1 counted as 60): 514.8 J/(mol K)
Rotational constants (GHz): 1.453, 0.367, 0.346